**Bonds broken and formed (computed, gas phase, 298.15 K, bond dissociation enthalpies in kJ/mol, machine-learned potential, ±3 kJ/mol)**

C=CCOC(=O)c1cccc(C(C)C)c1 + CCl -> C=CC + CC(C)c1cccc(C(=O)OCCl)c1; broken C-C in C=CCOC(=O)c1cccc(C(C)C)c1 414.9, C-Cl in CCl 349.7; formed C-C in C=CC 423.0, C-Cl in CC(C)c1cccc(C(=O)OCCl)c1 343.8; ΔH 764.6 - 766.8 = -2.2 kJ/mol